Computed conformers of CSCS[C@@H]1CC[C@@H]([C@H](O)c2ccnnn2)OC1 (isolated molecules, atoms numbered as in the SMILES, hydrogens last, ±0.4 kJ/mol)

| conformer | shape | energy above the lowest (kJ/mol) |
| --- | --- | --- |
| 1 | C1-S2-C3-S4 65°; S2-C3-S4-C5 65°; C3-S4-C5-C6 -159°; C7-C8-C9-O10 64°; C8-C9-O10-H31 47°; S4 on C5 equatorial; C9 on C8 equatorial; hydrogen bond O10-H···O17 2.20 Å | 0.00 |
| 2 | C1-S2-C3-S4 63°; S2-C3-S4-C5 60°; C3-S4-C5-C6 -107°; C7-C8-C9-O10 64°; C8-C9-O10-H31 47°; S4 on C5 equatorial; C9 on C8 equatorial; hydrogen bond O10-H···O17 2.19 Å | 3.90 |
| 3 | C1-S2-C3-S4 -63°; S2-C3-S4-C5 -63°; C3-S4-C5-C6 -140°; C7-C8-C9-O10 178°; C8-C9-O10-H31 -34°; S4 on C5 equatorial; C9 on C8 equatorial; hydrogen bond O10-H···O17 2.11 Å | 6.92 |
| 4 | C1-S2-C3-S4 -172°; S2-C3-S4-C5 68°; C3-S4-C5-C6 -166°; C7-C8-C9-O10 64°; C8-C9-O10-H31 47°; S4 on C5 equatorial; C9 on C8 equatorial; hydrogen bond O10-H···O17 2.20 Å | 8.46 |
| 5 | C1-S2-C3-S4 61°; S2-C3-S4-C5 65°; C3-S4-C5-C6 37°; C7-C8-C9-O10 178°; C8-C9-O10-H31 -34°; S4 on C5 equatorial; C9 on C8 equatorial; hydrogen bond O10-H···O17 2.11 Å | 9.86 |